Computed enthalpies of isomers of C6H12N2O2 (isolated molecules, 298.15 K, from a machine-learned potential, ±0.2 kcal/mol):

| isomer | ΔH relative to the lowest isomer listed (kcal/mol) |
| --- | --- |
| C/N=C(\CCN)C(=O)OC | 0.5 |
| C/N=C(/CCN)C(=O)OC | 0.0 |